**Computed geometry (isolated molecules, Å, at the energy minimum)**

23
C9H13N
N 2.195 -0.216 -0.450
H 3.940 0.843 -0.106
H -5.658 -1.206 0.788
H 3.733 -0.839 -1.709
H 2.164 -1.586 -2.018
C 0.079 0.530 0.508
H 2.533 1.876 -0.441
C 2.661 -0.657 -1.750
H 0.533 1.388 0.986
H -3.078 1.077 1.726
H 2.463 0.083 -2.536
C 2.870 0.956 0.055
C -2.013 -0.844 0.107
C -1.345 0.345 0.761
H -1.868 -0.782 -0.975
H 0.379 -1.141 -0.751
H 2.691 1.055 1.124
H -1.519 2.044 1.992
H -1.508 -1.758 0.430
C -4.619 -1.099 0.595
C -3.440 -0.978 0.378
C 0.830 -0.293 -0.251
C -2.023 1.202 1.538

Structure: C#CCC(=C)/C=C/N(C)C